Geometry (calculated, gas phase, Å, at the energy minimum)

26
C11H13NS
C 1.1356 -3.6268 -1.9567
H -1.0328 3.4392 0.3435
H -3.7267 0.1276 -0.0964
H 1.7797 -2.7908 -2.2148
C -1.4754 -1.7772 -0.1604
C -1.6187 -0.3595 -0.0291
C -0.1336 -2.0535 -0.1216
H 1.3424 3.1372 0.1564
C 1.3359 2.0701 0.3798
H 1.8869 0.7803 2.0459
C 1.8990 1.8381 1.7825
H -3.3190 2.5532 0.1475
H 0.2397 -3.6149 -2.5705
H 2.9257 2.1949 1.8560
H -2.2547 -2.5111 -0.2712
C -0.0637 1.5482 0.2272
S 0.6928 -3.5861 -0.2008
C -2.4865 1.8641 0.1302
N 0.5676 -0.8701 0.0251
H 1.9863 1.5957 -0.3606
C -2.7197 0.5103 -0.0060
C -1.1775 2.3708 0.2442
H 1.2989 2.3643 2.5231
H 1.5612 -0.8233 0.1535
H 1.6751 -4.5579 -2.1159
C -0.3184 0.1772 0.0890
SMILES: CCc1cccc2cc(SC)[nH]c12